Enthalpies of homolysis of N#CCOC(=O)NCN (calculated, gas phase, 298.15 K, ±2 kJ/mol)

bond	radicals formed	enthalpy of homolysis (kJ/mol)
C-C	[C]#N + [CH2]OC(=O)NCN	480
C-O	[CH2]C#N + NCNC([O])=O	324
C-O	N#CC[O] + NCN[C]=O	420
C-N	N#CCO[C]=O + [NH]CN	439
C-N	N#CCOC([NH])=O + [CH2]N	396
C-N	[CH2]NC(=O)OCC#N + amino radical ([NH2])	352
C-H	N#C[CH]OC(=O)NCN + hydrogen atom ([H])	382
N-H	N#CCOC(=O)[N]CN + hydrogen atom ([H])	459
C-H	N#CCOC(=O)N[CH]N + hydrogen atom ([H])	395
N-H	N#CCOC(=O)NC[NH] + hydrogen atom ([H])	429